Conformers, calculated (isolated molecules, atoms numbered as in the SMILES, hydrogens last, ±0.4 kJ/mol)

C[C@H]1C[C@@]2(B(O)O)CCCC[C@]2(C#N)CN1

conformer	shape	relative energy (kJ/mol)
1	C3-C4-B5-O6 -120°; C4-B5-O6-H23 180°; C4-B5-O7-H24 0°; C1 on C2 equatorial; B5 on C4 axial; C8 on C4 equatorial; C11 on C12 equatorial; C13 on C12 axial; C3 on C4 equatorial; B5 on C4 axial; C13 on C12 axial; C15 on C12 equatorial	0.0
2	C3-C4-B5-O6 -122°; C4-B5-O6-H23 179°; C4-B5-O7-H24 179°; C1 on C2 equatorial; B5 on C4 axial; C8 on C4 equatorial; C11 on C12 equatorial; C13 on C12 axial; C3 on C4 equatorial; B5 on C4 axial; C13 on C12 axial; C15 on C12 equatorial	10.8
3	C3-C4-B5-O6 70°; C4-B5-O6-H23 -176°; C4-B5-O7-H24 179°	40.3

C[C@H]1C[C@@]2(B(O)O)CCCC[C@@]2(C#N)CN1

conformer	shape	relative energy (kJ/mol)
1	C3-C4-B5-O6 -117°; C4-B5-O6-H23 -175°; C4-B5-O7-H24 -180°; C1 on C2 equatorial; B5 on C4 axial; C8 on C4 equatorial; C11 on C12 axial; C13 on C12 equatorial; C3 on C4 axial; B5 on C4 equatorial; C13 on C12 axial; C15 on C12 equatorial	0.0
2	C3-C4-B5-O6 -116°; C4-B5-O6-H23 -176°; C4-B5-O7-H24 180°; C1 on C2 equatorial; B5 on C4 axial; C8 on C4 equatorial; C11 on C12 axial; C13 on C12 equatorial; C3 on C4 axial; B5 on C4 equatorial; C13 on C12 axial; C15 on C12 equatorial	1.6

N#Cc1cccc2cc(O)[nH]c12

conformer	shape	relative energy (kJ/mol)
1	C8-C9-O10-H17 1°	0.0
2	C8-C9-O10-H17 180°	12.5

C[Si](C)(C)C[C@H](CC=O)OC(F)(F)F

conformer	shape	relative energy (kJ/mol)
1	C1-Si2-C5-C6 -70°; Si2-C5-C6-C7 -173°; C5-C6-C7-C8 73°; C6-C7-C8-O9 4°; C5-C6-O10-C11 -140°	0.0
2	C1-Si2-C5-C6 -163°; Si2-C5-C6-C7 -68°; C5-C6-C7-C8 -56°; C6-C7-C8-O9 128°; C5-C6-O10-C11 -129°	5.9
3	C1-Si2-C5-C6 -77°; Si2-C5-C6-C7 53°; C5-C6-C7-C8 63°; C6-C7-C8-O9 7°; C5-C6-O10-C11 -109°	6.2
4	C1-Si2-C5-C6 -174°; Si2-C5-C6-C7 -67°; C5-C6-C7-C8 99°; C6-C7-C8-O9 6°; C5-C6-O10-C11 -107°	6.3
5	C1-Si2-C5-C6 175°; Si2-C5-C6-C7 -86°; C5-C6-C7-C8 163°; C6-C7-C8-O9 -21°; C5-C6-O10-C11 -95°	6.4

CC(=O)NCC[C@H](Br)C(N)=O

conformer	shape	relative energy (kJ/mol)
1	C1-C2-N4-C5 -177°; C2-N4-C5-C6 -95°; N4-C5-C6-C7 73°; C5-C6-C7-Br8 -167°; C6-C7-C9-N10 -113°; hydrogen bond N10-H···O3 1.98 Å	0.0
2	C1-C2-N4-C5 -178°; C2-N4-C5-C6 97°; N4-C5-C6-C7 -56°; C5-C6-C7-Br8 -163°; C6-C7-C9-N10 -147°	5.3
3	C1-C2-N4-C5 180°; C2-N4-C5-C6 -74°; N4-C5-C6-C7 161°; C5-C6-C7-Br8 55°; C6-C7-C9-N10 -4°; hydrogen bond N10-H···O3 1.94 Å	7.7

CC(=O)CC(=O)OC(C)=O

conformer	shape	relative energy (kJ/mol)
1	C1-C2-C4-C5 -166°; C2-C4-C5-O6 -131°; C4-C5-O7-C8 17°; C5-O7-C8-C9 -158°	0.0
2	C1-C2-C4-C5 -164°; C2-C4-C5-O6 125°; C4-C5-O7-C8 -23°; C5-O7-C8-C9 156°	1.1
3	C1-C2-C4-C5 -177°; C2-C4-C5-O6 -101°; C4-C5-O7-C8 -160°; C5-O7-C8-C9 41°	2.6
4	C1-C2-C4-C5 -54°; C2-C4-C5-O6 -25°; C4-C5-O7-C8 -73°; C5-O7-C8-C9 178°	8.0